# Calculated conformers (isolated molecules, atoms numbered as in the SMILES, hydrogens last, machine-learned potential, ±0.1 kcal/mol)

## CCNC(=O)c1c(/C=N/O)nc2snnc2c1/C=N\c1ccc[nH]1

conformer: shape, ΔE (kcal/mol)
1: C1-C2-N3-C4 84°; C2-N3-C4-O5 0°; N3-C4-C6-C7 -102°; C6-C7-C8-N9 10°; C8-N9-O10-H32 178°, 0.00
2: C1-C2-N3-C4 -83°; C2-N3-C4-O5 2°; N3-C4-C6-C7 -90°; C6-C7-C8-N9 164°; C8-N9-O10-H32 -180°, 1.30
3: C1-C2-N3-C4 75°; C2-N3-C4-O5 10°; N3-C4-C6-C7 100°; C6-C7-C8-N9 -10°; C8-N9-O10-H32 -178°, 2.27

## CCNC(=O)c1c(/C=N\O)nc2snnc2c1/C=N/c1ccc[nH]1

1: C1-C2-N3-C4 -73°; C2-N3-C4-O5 -4°; N3-C4-C6-C7 91°; C6-C7-C8-N9 -176°; C8-N9-O10-H32 -2°; hydrogen bond O10-H···N11 1.74 Å, 0.00
2: C1-C2-N3-C4 80°; C2-N3-C4-O5 5°; N3-C4-C6-C7 -107°; C6-C7-C8-N9 175°; C8-N9-O10-H32 2°; hydrogen bond O10-H···N11 1.75 Å, 2.21
3: C1-C2-N3-C4 -180°; C2-N3-C4-O5 9°; N3-C4-C6-C7 -118°; C6-C7-C8-N9 175°; C8-N9-O10-H32 1°; hydrogen bond N3-H···N19 2.13 Å; hydrogen bond O10-H···N11 1.74 Å, 2.95
4: C1-C2-N3-C4 82°; C2-N3-C4-O5 8°; N3-C4-C6-C7 70°; C6-C7-C8-N9 -88°; C8-N9-O10-H32 -173°; hydrogen bond N3-H···O10 2.10 Å, 3.44
5: C1-C2-N3-C4 81°; C2-N3-C4-O5 7°; N3-C4-C6-C7 -137°; C6-C7-C8-N9 59°; C8-N9-O10-H32 -180°; hydrogen bond N3-H···N19 1.96 Å, 3.63

## CCNC(=O)c1c(/C=N\O)nc2snnc2c1/C=N\c1ccc[nH]1

1: C1-C2-N3-C4 80°; C2-N3-C4-O5 5°; N3-C4-C6-C7 -59°; C6-C7-C8-N9 85°; C8-N9-O10-H32 174°; hydrogen bond N3-H···O10 2.12 Å, 0.00
2: C1-C2-N3-C4 81°; C2-N3-C4-O5 0°; N3-C4-C6-C7 -132°; C6-C7-C8-N9 60°; C8-N9-O10-H32 -180°, 0.39
3: C1-C2-N3-C4 -84°; C2-N3-C4-O5 -3°; N3-C4-C6-C7 120°; C6-C7-C8-N9 -72°; C8-N9-O10-H32 -179°, 0.45
4: C1-C2-N3-C4 -81°; C2-N3-C4-O5 -7°; N3-C4-C6-C7 -70°; C6-C7-C8-N9 80°; C8-N9-O10-H32 172°; hydrogen bond N3-H···O10 2.05 Å; hydrogen bond N24-H···O5 1.95 Å, 1.26

## CCNC(=O)c1ccnc2cnncc12

1: C1-C2-N3-C4 80°; C2-N3-C4-O5 5°; N3-C4-C6-C7 -43°, 0.00
2: C1-C2-N3-C4 -84°; C2-N3-C4-O5 -1°; N3-C4-C6-C7 -45°, 0.11
3: C1-C2-N3-C4 -165°; C2-N3-C4-O5 3°; N3-C4-C6-C7 -41°, 0.45
4: C1-C2-N3-C4 80°; C2-N3-C4-O5 4°; N3-C4-C6-C7 139°, 0.48
5: C1-C2-N3-C4 82°; C2-N3-C4-O5 1°; N3-C4-C6-C7 -134°, 0.54

## CCNC(=O)c1nc[nH]n1

1: C1-C2-N3-C4 82°; C2-N3-C4-O5 3°; N3-C4-C6-N7 2°, 0.00
2: C1-C2-N3-C4 -157°; C2-N3-C4-O5 2°; N3-C4-C6-N7 2°, 0.54
3: C1-C2-N3-C4 161°; C2-N3-C4-O5 -3°; N3-C4-C6-N7 177°, 1.86
4: C1-C2-N3-C4 105°; C2-N3-C4-O5 173°; N3-C4-C6-N7 -39°, 6.24
5: C1-C2-N3-C4 180°; C2-N3-C4-O5 -180°; N3-C4-C6-N7 2°, 7.10

## CCNC(=O)c1ncccc1C(F)F

1: C1-C2-N3-C4 81°; C2-N3-C4-O5 2°; N3-C4-C6-N7 1°; C10-C11-C12-F13 96°, 0.00
2: C1-C2-N3-C4 107°; C2-N3-C4-O5 175°; N3-C4-C6-N7 -50°; C10-C11-C12-F13 0°, 6.12